**Electron affinities of radicals, computed (isolated molecules, 298.15 K, ±0.5 kcal/mol)**

radical: anion | electron affinity (kcal/mol)
[C]#CCC(N)C(=O)NC: [C-]#CCC(N)C(=O)NC | 80.1
C#CC[C](N)C(=O)NC: C#CC[C-](N)C(=O)NC | 25.9
C#CCC([NH])C(=O)NC: C#CCC([NH-])C(=O)NC | 38.7
C#CCC(N)C(=O)[N]C: C#CCC(N)C(=O)[N-]C | 66.3
[C]#CCNC(=O)C(N)F: [C-]#CCNC(=O)C(N)F | 79.2
C#CC[N]C(=O)C(N)F: C#CC[N-]C(=O)C(N)F | 76.7
C#CCNC(=O)[C](N)F: C#CCNC(=O)[C-](N)F | 27.3
[C]#CCNC(=O)C(N)O: [C-]#CCNC(=O)C(N)O | 79.3
C#CC[N]C(=O)C(N)O: C#CC[N-]C(=O)C(N)O | 78.9
C#CCNC(=O)[C](N)O: C#CCNC(=O)[C-](N)O | 24.0
C#CCNC(=O)C([NH])O: C#CCNC(=O)C([NH-])O | 43.3
C#CCNC(=O)C(N)[O]: C#CCNC(=O)C(N)[O-] | 64.2
[C]#CCNC(=O)CN: [C-]#CCNC(=O)CN | 77.3
C#CC[N]C(=O)CN: C#CC[N-]C(=O)CN | 71.3
C#CCNC(=O)[CH]N: C#CCNC(=O)[CH-]N | 25.7
C=C[C](N)C(=O)NCC: C=C[C-](N)C(=O)NCC | 30.3
C=CC([NH])C(=O)NCC: C=CC([NH-])C(=O)NCC | 38.8
C=C[C](N)C(=O)NCN: C=C[C-](N)C(=O)NCN | 33.9
C=CC([NH])C(=O)NCN: C=CC([NH-])C(=O)NCN | 41.5
C=CC(N)C(=O)[N]CN: C=CC(N)C(=O)[N-]CN | 71.1
C=CC(N)C(=O)NC[NH]: C=CC(N)C(=O)NC[NH-] | 34.2